Calculated proton affinities (gas phase, 298.15 K, ±0.5 kcal/mol)

COCNS(=O)(=O)CF:

ion formed: atom, proton affinity (kcal/mol)
C[OH+]CNS(=O)(=O)CF: O, 194.8

CCC(C(=O)O)C(=O)O:

CCC(C(=O)O)C(O)=[OH+]: O, 203.5